## Calculated enthalpies of isomers (gas phase, 298.15 K, ±0.011 eV)

### C12H20O

{"isomer": "C=C[C@@H](OC/C=C\\C1CC1)C(C)C", "enthalpy_above_the_lowest_of_these_ev": 0.018}
{"isomer": "C=C[C@@H](OC/C=C/C1CC1)C(C)C", "enthalpy_above_the_lowest_of_these_ev": 0.000}

### C12H20N3OP

{"isomer": "CP(C)[C@@H]1CC[C@H](OCc2ccncn2)NC1", "enthalpy_above_the_lowest_of_these_ev": 0.116}
{"isomer": "CP(C)[C@@H]1CC[C@@H](OCc2ccncn2)NC1", "enthalpy_above_the_lowest_of_these_ev": 0.000}